Proton affinities of N#CCS(=O)(=O)NCC(F)(F)F, computed (isolated molecules, 298.15 K, from a machine-learned potential, ±2 kJ/mol)

{"ion_formed": "[NH+]#CCS(=O)(=O)NCC(F)(F)F", "atom": "N", "proton_affinity_kj_per_mol": 766.5}
{"ion_formed": "N#CCS(=O)(=[OH+])NCC(F)(F)F", "atom": "O", "proton_affinity_kj_per_mol": 741.4}